Proton affinities, calculated (gas phase, 298.15 K, from a machine-learned potential, ±0.02 eV)

NCC1CCC(=O)C(c2ccccc2)C1:

| ion formed | atom | proton affinity (eV) |
| --- | --- | --- |
| [NH3+]CC1CCC(=O)C(c2ccccc2)C1 | N | 9.403 |
| NCC1CCC(=[OH+])C(c2ccccc2)C1 | O | 9.185 |

CSC1CCCC(F)C1:

| ion formed | atom | proton affinity (eV) |
| --- | --- | --- |
| C[SH+]C1CCCC(F)C1 | S | 8.855 |

CCN1c2ccccc2CCC1C:

| ion formed | atom | proton affinity (eV) |
| --- | --- | --- |
| CC[NH+]1c2ccccc2CCC1C | N | 9.951 |

O=C(CBr)NCBr:

| ion formed | atom | proton affinity (eV) |
| --- | --- | --- |
| [OH+]=C(CBr)NCBr | O | 8.680 |

N#Cc1cc2ccc(F)cc2o1:

| ion formed | atom | proton affinity (eV) |
| --- | --- | --- |
| [NH+]#Cc1cc2ccc(F)cc2o1 | N | 8.224 |